## Calculated conformers (gas phase, atoms numbered as in the SMILES, hydrogens last, from a machine-learned potential, ±0.4 kJ/mol)

### NC/C(COC(F)(F)F)=N\O

conformer  shape                                                                                      relative energy (kJ/mol)
1          H12-N1-C2-C3 167°; N1-C2-C3-C4 11°; C2-C3-C4-O5 63°; C3-C4-O5-C6 -179°; C4-O5-C6-F7 60°    0.0
2          H12-N1-C2-C3 73°; N1-C2-C3-C4 -14°; C2-C3-C4-O5 -57°; C3-C4-O5-C6 -72°; C4-O5-C6-F7 -171°  1.1
3          H12-N1-C2-C3 71°; N1-C2-C3-C4 96°; C2-C3-C4-O5 61°; C3-C4-O5-C6 -174°; C4-O5-C6-F7 -180°   2.6
4          H12-N1-C2-C3 -58°; N1-C2-C3-C4 -115°; C2-C3-C4-O5 51°; C3-C4-O5-C6 83°; C4-O5-C6-F7 56°    3.3
5          H12-N1-C2-C3 71°; N1-C2-C3-C4 96°; C2-C3-C4-O5 55°; C3-C4-O5-C6 69°; C4-O5-C6-F7 -70°      3.3

### NC/C(CS)=N\O

conformer  shape                                                                                        relative energy (kJ/mol)
1          H8-N1-C2-C3 -58°; N1-C2-C3-C4 -108°; C2-C3-C4-S5 64°; C3-C4-S5-H14 65°; C3-N6-O7-H15 177°    0.0
2          H8-N1-C2-C3 -174°; N1-C2-C3-C4 99°; C2-C3-C4-S5 68°; C3-C4-S5-H14 63°; C3-N6-O7-H15 -179°    2.4
3          H8-N1-C2-C3 -59°; N1-C2-C3-C4 110°; C2-C3-C4-S5 68°; C3-C4-S5-H14 62°; C3-N6-O7-H15 -178°    3.0
4          H8-N1-C2-C3 -62°; N1-C2-C3-C4 -107°; C2-C3-C4-S5 61°; C3-C4-S5-H14 -77°; C3-N6-O7-H15 179°   4.2
5          H8-N1-C2-C3 -60°; N1-C2-C3-C4 108°; C2-C3-C4-S5 -66°; C3-C4-S5-H14 143°; C3-N6-O7-H15 -179°  6.6